Calculated enthalpies of homolysis (gas phase, 298.15 K, from a machine-learned potential, ±1.8 kJ/mol)

COC(O)CCCl:

bond  radicals formed                       enthalpy of homolysis (kJ/mol)
O-H   COC([O])CCCl + hydrogen atom ([H])    441
C-H   COC(O)[CH]CCl + hydrogen atom ([H])   416
C-O   CO[CH]CCCl + hydroxyl radical ([OH])  414
C-H   COC(O)C[CH]Cl + hydrogen atom ([H])   409
C-H   [CH2]OC(O)CCCl + hydrogen atom ([H])  407
C-H   CO[C](O)CCCl + hydrogen atom ([H])    404
C-O   methoxy radical (C[O]) + O[CH]CCCl    378
C-C   [CH2]C(O)OC + [CH2]Cl                 377
C-C   CO[CH]O + [CH2]CCl                    373
C-Cl  [CH2]CC(O)OC + chlorine atom ([Cl])   354
C-O   methyl radical ([CH3]) + [O]C(O)CCCl  349

COC(O)CN:

bond  radicals formed                      enthalpy of homolysis (kJ/mol)
O-H   COC([O])CN + hydrogen atom ([H])     449
C-O   CO[CH]CN + hydroxyl radical ([OH])   427
N-H   COC(O)C[NH] + hydrogen atom ([H])    426
C-H   [CH2]OC(O)CN + hydrogen atom ([H])   405
C-H   CO[C](O)CN + hydrogen atom ([H])     403
C-H   COC(O)[CH]N + hydrogen atom ([H])    393
C-O   methoxy radical (C[O]) + NC[CH]O     378
C-N   [CH2]C(O)OC + amino radical ([NH2])  377
C-C   CO[CH]O + [CH2]N                     357
C-O   methyl radical ([CH3]) + NCC([O])O   349

COC(O)CO:

bond  radicals formed                        enthalpy of homolysis (kJ/mol)
O-H   COC(O)C[O] + hydrogen atom ([H])       449
O-H   COC([O])CO + hydrogen atom ([H])       448
C-O   CO[CH]CO + hydroxyl radical ([OH])     422
C-H   CO[C](O)CO + hydrogen atom ([H])       410
C-O   [CH2]C(O)OC + hydroxyl radical ([OH])  408
C-H   [CH2]OC(O)CO + hydrogen atom ([H])     407
C-H   COC(O)[CH]O + hydrogen atom ([H])      400
C-O   methoxy radical (C[O]) + O[CH]CO       380
C-C   CO[CH]O + [CH2]O                       370
C-O   methyl radical ([CH3]) + [O]C(O)CO     354

COC(O)CP(C)C:

bond  radicals formed                         enthalpy of homolysis (kJ/mol)
O-H   COC([O])CP(C)C + hydrogen atom ([H])    448
C-O   CO[CH]CP(C)C + hydroxyl radical ([OH])  416
C-H   [CH2]P(C)CC(O)OC + hydrogen atom ([H])  410
C-H   COC(O)[CH]P(C)C + hydrogen atom ([H])   409
C-H   [CH2]OC(O)CP(C)C + hydrogen atom ([H])  407
C-H   CO[C](O)CP(C)C + hydrogen atom ([H])    406
C-O   methoxy radical (C[O]) + CP(C)C[CH]O    379
C-C   CO[CH]O + [CH2]P(C)C                    358
C-O   methyl radical ([CH3]) + CP(C)CC([O])O  357
C-P   COC(O)C[P]C + methyl radical ([CH3])    318
C-P   [CH2]C(O)OC + C[P]C                     316